Calculated bond dissociation enthalpy by substituent (gas phase, 298.15 K, from a machine-learned potential, ±2 kJ/mol):

substituent	molecule	product	bond dissociation enthalpy (kJ/mol)
benzyl	CCC(C)CCCc1ccccc1	CC[C](C)CCCc1ccccc1 + [H]	402
hydroxy	CCC(C)CCO	CC[C](C)CCO + [H]	402
amino	CCC(C)CCN	CC[C](C)CCN + [H]	403
acetoxy	CCC(C)CCOC(C)=O	CC[C](C)CCOC(C)=O + [H]	403
phenyl	CCC(C)CCc1ccccc1	CC[C](C)CCc1ccccc1 + [H]	403
fluoro	CCC(C)CCF	CC[C](C)CCF + [H]	403
tert-butyl	CCC(C)CCC(C)(C)C	CC[C](C)CCC(C)(C)C + [H]	404
nitro	CCC(C)CC[N+](=O)[O-]	CC[C](C)CC[N+](=O)[O-] + [H]	404
methyl	CCCC(C)CC	CCC[C](C)CC + [H]	405
methylsulfonyl	CCC(C)CCS(C)(=O)=O	CC[C](C)CCS(C)(=O)=O + [H]	405
methoxy	CCC(C)CCOC	CC[C](C)CCOC + [H]	405
methoxycarbonyl	CCC(C)CCC(=O)OC	CC[C](C)CCC(=O)OC + [H]	405
vinyl	C=CCCC(C)CC	C=CCC[C](C)CC + [H]	405
hydroxymethyl	CCC(C)CCCO	CC[C](C)CCCO + [H]	405
dimethylamino	CCC(C)CCN(C)C	CC[C](C)CCN(C)C + [H]	406
carboxy	CCC(C)CCC(=O)O	CC[C](C)CCC(=O)O + [H]	406
H	CCC(C)CC	CC[C](C)CC + [H]	406
formyl	CCC(C)CCC=O	CC[C](C)CCC=O + [H]	406
chloro	CCC(C)CCCl	CC[C](C)CCCl + [H]	406
ethynyl	C#CCCC(C)CC	C#CCC[C](C)CC + [H]	406